Geometry of CN[C@]1(C(=O)OC)CCCC[C@@H]1O[C@H](c1cccnc1)C(F)(F)F, C16H21F3N2O3, calculated (isolated molecules, Å, at the energy minimum)

Rotational constants (GHz): 0.339, 0.192, 0.147

45
C16H21F3N2O3
C 1.8436 -1.4687 2.6995
N 1.1739 -0.7038 1.6567
C 0.9429 -1.4045 0.4070
C -0.1097 -2.5236 0.4765
O -0.3338 -3.2784 -0.4374
O -0.7814 -2.5450 1.6320
C -1.8421 -3.5082 1.6797
C 2.2427 -1.9875 -0.1607
C 3.2595 -0.8957 -0.4681
C 2.6815 0.1093 -1.4577
C 1.3767 0.7043 -0.9346
C 0.3856 -0.3998 -0.6142
O -0.8271 0.0910 -0.0356
C -1.7060 0.7214 -0.9271
C -1.5691 2.2235 -0.9305
C -1.2063 2.9111 0.2220
C -1.0989 4.2918 0.1609
C -1.3557 4.9296 -1.0481
N -1.7026 4.2852 -2.1642
C -1.8045 2.9570 -2.0887
C -3.1041 0.2951 -0.4903
F -3.2406 -1.0308 -0.5499
F -4.0292 0.8331 -1.2902
F -3.3721 0.6740 0.7592
H 1.7736 -0.9098 3.6301
H 2.9011 -1.5800 2.4642
H 1.4173 -2.4635 2.8659
H 0.2820 -0.3735 1.9977
H -1.4472 -4.5108 1.5397
H -2.5698 -3.2959 0.9013
H -2.2861 -3.4011 2.6623
H 1.9891 -2.5319 -1.0709
H 2.6487 -2.7199 0.5374
H 4.1639 -1.3486 -0.8761
H 3.5375 -0.3794 0.4526
H 3.3961 0.9084 -1.6549
H 2.4958 -0.3930 -2.4119
H 0.9429 1.3797 -1.6743
H 1.5602 1.2763 -0.0250
H 0.1356 -0.9607 -1.5224
H -1.5831 0.3320 -1.9436
H -1.0026 2.3682 1.1339
H -0.8183 4.8683 1.0301
H -1.2743 6.0057 -1.1277
H -2.0855 2.4491 -3.0047